**Reaction enthalpies from bond strengths (computed, isolated molecules, 298.15 K, bond dissociation enthalpies in kcal/mol, ±0.6 kcal/mol)**

CC(Cl)CCC(F)(F)F + OO (hydrogen peroxide) -> OC(F)(F)F + CC(Cl)CCO; broken C-C in CC(Cl)CCC(F)(F)F 101.6, O-O in OO (hydrogen peroxide) 50.1; formed C-O in OC(F)(F)F 114.6, C-O in CC(Cl)CCO 94.9; ΔH 151.7 - 209.5 = -57.8 kcal/mol

O=C(C=CCC(F)(F)F)CC(F)(F)F + CCl (chloromethane) -> CC(=O)CC(F)(F)F + FC(F)(F)CC=CCl; broken C-C in O=C(C=CCC(F)(F)F)CC(F)(F)F 96.3, C-Cl in CCl (chloromethane) 83.6; formed C-C in CC(=O)CC(F)(F)F 85.4, C-Cl in FC(F)(F)CC=CCl 95.4; ΔH 179.9 - 180.8 = -0.9 kcal/mol